Conformers, computed (isolated molecules, atoms numbered as in the SMILES, hydrogens last, ±0.1 kcal/mol)

C=C[C@@]12CNC[C@@H](NC)C[C@H]1NCN2CN(C)C

| conformer | shape | ΔE (kcal/mol) |
| --- | --- | --- |
| 1 | C1-C2-C3-C4 9°; C6-C7-N8-C9 -58°; C13-N14-C15-N16 -69°; N14-C15-N16-C17 -67° | 0.00 |
| 2 | C1-C2-C3-C4 27°; C6-C7-N8-C9 -160°; C13-N14-C15-N16 -164°; N14-C15-N16-C17 -168° | 0.41 |
| 3 | C1-C2-C3-C4 18°; C6-C7-N8-C9 -158°; C13-N14-C15-N16 -91°; N14-C15-N16-C17 63° | 0.98 |
| 4 | C1-C2-C3-C4 21°; C6-C7-N8-C9 -159°; C13-N14-C15-N16 160°; N14-C15-N16-C17 -66° | 1.76 |
| 5 | C1-C2-C3-C4 6°; C6-C7-N8-C9 62°; C13-N14-C15-N16 -69°; N14-C15-N16-C17 -67° | 2.06 |

C=C[C@@]12CNC[C@H](NC)C[C@@H]1NCN2CN(C)C

| conformer | shape | ΔE (kcal/mol) |
| --- | --- | --- |
| 1 | C1-C2-C3-C4 24°; C6-C7-N8-C9 167°; C13-N14-C15-N16 -163°; N14-C15-N16-C17 -169° | 0.00 |
| 2 | C1-C2-C3-C4 -118°; C6-C7-N8-C9 158°; C13-N14-C15-N16 -65°; N14-C15-N16-C17 173° | 0.59 |
| 3 | C1-C2-C3-C4 13°; C6-C7-N8-C9 164°; C13-N14-C15-N16 -101°; N14-C15-N16-C17 61° | 0.79 |
| 4 | C1-C2-C3-C4 -1°; C6-C7-N8-C9 174°; C13-N14-C15-N16 65°; N14-C15-N16-C17 65°; hydrogen bond N12-H···N8 2.04 Å | 1.16 |
| 5 | C1-C2-C3-C4 -101°; C6-C7-N8-C9 159°; C13-N14-C15-N16 157°; N14-C15-N16-C17 170° | 2.07 |

C=C[C@@]12CNC[C@H]1CCN2

| conformer | shape | ΔE (kcal/mol) |
| --- | --- | --- |
| 1 | C1-C2-C3-C4 142° | 0.00 |
| 2 | C1-C2-C3-C4 12° | 0.95 |
| 3 | C1-C2-C3-C4 -7° | 2.54 |
| 4 | C1-C2-C3-C4 -106° | 3.55 |